Relaxed molecules: computed positions (Å); atoms in no particular order

11
C3H6OS
S -2.057 1.292 -1.392
O 0.882 -1.128 -0.224
H -0.117 -0.692 -1.913
H -0.763 0.884 0.660
C 1.065 -0.815 1.147
H -1.522 2.514 -1.513
H 0.134 -0.951 1.700
H 1.819 -1.499 1.519
C -0.040 -0.397 -0.876
H 1.407 0.214 1.265
C -0.809 0.578 -0.374

Bonds of each atom but hydrogen, with their lengths:
S1: H6 1.339, C11 1.762
O2: C5 1.418, C9 1.345
C5: O2 1.418, H7 1.091, H8 1.084, H10 1.091
C9: O2 1.345, H3 1.081, C11 1.339
C11: S1 1.762, H4 1.079, C9 1.339

Double bond: C9=C11

SMILES: CO/C=C/S

Atoms in the order of the SMILES: C5, O2, C9, C11, S1

---

20
C8H10O2
C 0.923 -2.283 1.730
H -0.931 -1.596 -0.272
C 0.721 -1.160 1.339
H -1.052 4.607 -1.114
C 0.421 0.173 0.824
H -0.329 0.656 1.449
H -0.945 4.094 -2.797
H 0.916 -4.375 1.475
O -1.218 -0.777 -0.694
O 0.939 -0.339 -1.411
C -0.607 1.424 -1.043
H 2.273 -3.749 2.408
C -0.950 2.524 -1.396
C 1.208 -3.631 2.214
H -2.458 3.899 -1.911
C -1.374 3.851 -1.827
C -0.129 0.102 -0.607
H 0.611 -0.378 -2.313
H 1.314 0.796 0.815
H 0.666 -3.837 3.135

Bonds of each atom but hydrogen, with their lengths:
C1: C3 1.206, C14 1.460
C3: C1 1.206, C5 1.460
C5: C3 1.460, H6 1.089, C17 1.535, H19 1.089
O9: H2 0.965, C17 1.402
O10: C17 1.408, H18 0.961
C11: C13 1.205, C17 1.472
C13: C11 1.205, C16 1.458
C14: C1 1.460, H8 1.089, H12 1.089, H20 1.088
C16: H4 1.088, H7 1.088, C13 1.458, H15 1.088
C17: C5 1.535, O9 1.402, O10 1.408, C11 1.472

Triple bonds: C1#C3, C11#C13

SMILES: CC#CCC(O)(O)C#CC

Atoms in the order of the SMILES: C14, C1, C3, C5, C17, O9, O10, C11, C13, C16

---

23
C8H13NS
C 0.051 -2.800 -1.181
H 0.140 1.766 2.321
H -0.437 2.598 0.011
H -2.798 2.455 -0.522
H 0.935 -0.508 1.919
H -1.185 0.600 2.236
H 1.436 -0.073 -1.556
C 2.011 0.576 -0.909
H -3.038 1.195 0.810
H -0.771 -0.430 -0.473
N -0.209 -0.859 0.249
H 2.305 1.380 1.000
C -0.425 1.115 1.649
C 0.351 -2.063 -0.097
C 0.539 0.065 1.074
H 2.855 1.094 -1.340
H 1.070 -2.448 0.616
H 0.484 -3.779 -1.304
C 1.701 0.726 0.377
C -2.373 1.857 0.271
H -0.389 -2.131 -3.401
S -1.178 -2.268 -2.327
C -1.078 1.933 0.579

Bonds of each atom but hydrogen, with their lengths:
C1: C14 1.345, H18 1.078, S22 1.763
C8: H7 1.082, H16 1.080, C19 1.331
N11: H10 1.011, C14 1.372, C15 1.447
C13: H2 1.093, H6 1.090, C15 1.537, C23 1.497
C14: C1 1.345, N11 1.372, H17 1.083
C15: H5 1.095, N11 1.447, C13 1.537, C19 1.508
C19: C8 1.331, H12 1.087, C15 1.508
C20: H4 1.080, H9 1.082, C23 1.333
S22: C1 1.763, H21 1.340
C23: H3 1.084, C13 1.497, C20 1.333

Double bonds: C1=C14, C8=C19, C20=C23

SMILES: C=CC[C@H](C=C)N/C=C\S

Atoms in the order of the SMILES: C20, C23, C13, C15, C19, C8, N11, C14, C1, S22

---

22
C8H10O4
H -2.911 2.735 2.295
H 0.773 2.576 2.157
H 1.395 -1.032 -2.759
C 1.019 -0.612 1.153
H 1.668 -2.774 -2.542
H 1.338 -1.545 1.593
O 1.293 -1.789 -0.828
O 0.341 0.239 -0.990
C -1.142 1.907 1.511
H 0.956 0.336 2.989
C 1.078 -1.921 -2.217
H 0.708 2.026 0.472
O -1.237 -2.392 -1.713
C 0.359 1.826 1.483
C 0.813 0.464 1.923
C -0.378 -2.187 -2.520
C -1.832 2.715 2.313
H -1.510 -2.379 -3.993
C 0.830 -0.626 -0.306
H -1.332 3.383 3.002
H -1.660 1.243 0.827
O -0.574 -2.191 -3.853

Bonds of each atom but hydrogen, with their lengths:
C4: H6 1.080, C15 1.339, C19 1.471
O7: C11 1.412, C19 1.356
O8: C19 1.206
C9: C14 1.503, C17 1.331, H21 1.085
C11: H3 1.088, H5 1.087, O7 1.412, C16 1.511
O13: C16 1.196
C14: H2 1.090, C9 1.503, H12 1.088, C15 1.502
C15: C4 1.339, H10 1.083, C14 1.502
C16: C11 1.511, O13 1.196, O22 1.347
C17: H1 1.079, C9 1.331, H20 1.082
C19: C4 1.471, O7 1.356, O8 1.206
O22: C16 1.347, H18 0.965

Double bonds: C4=C15, O8=C19, C9=C17, O13=C16

SMILES: C=CC/C=C\C(=O)OCC(=O)O

Atoms in the order of the SMILES: C17, C9, C14, C15, C4, C19, O8, O7, C11, C16, O13, O22

---

20
C10H7NO2
H 1.679 1.480 0.715
C -0.206 -1.784 2.017
H -0.947 -2.282 1.405
C 0.776 1.813 -1.193
H 0.494 -3.360 5.280
C -0.775 -0.434 -0.622
H -1.386 -1.300 -0.412
C 0.408 -0.668 1.589
C 0.942 1.133 0.004
H -1.686 -0.092 -2.545
O 0.342 3.035 -3.569
C 0.177 0.002 0.310
O -1.206 1.625 -4.128
C 0.295 -2.903 4.343
H 1.362 2.684 -1.439
N -0.360 2.057 -3.358
C 0.074 -2.378 3.277
H 1.147 -0.210 2.235
C -0.956 0.233 -1.820
C -0.173 1.349 -2.088

Bonds of each atom but hydrogen, with their lengths:
C2: H3 1.082, C8 1.344, C17 1.421
C4: C9 1.387, H15 1.078, C20 1.385
C6: H7 1.080, C12 1.402, C19 1.383
C8: C2 1.344, C12 1.462, H18 1.083
C9: H1 1.081, C4 1.387, C12 1.399
O11: N16 1.222
C12: C6 1.402, C8 1.462, C9 1.399
O13: N16 1.223
C14: H5 1.061, C17 1.209
N16: O11 1.222, O13 1.223, C20 1.466
C17: C2 1.421, C14 1.209
C19: C6 1.383, H10 1.079, C20 1.389
C20: C4 1.385, N16 1.466, C19 1.389

Double bonds: C2=C8, O11=N16
Triple bond: C14#C17
Aromatic bonds: C4:C9, C4:C20, C6:C12, C6:C19, C9:C12, C19:C20

SMILES: C#C/C=C/c1ccc([N+](=O)[O-])cc1

Atoms in the order of the SMILES: C14, C17, C2, C8, C12, C9, C4, C20, N16, O11, O13, C19, C6

---

19
C4H8BNO5
C 0.739 -0.258 0.488
H -1.030 1.396 -3.340
H -0.621 2.948 -2.589
H 2.129 -2.208 0.022
C 0.975 -0.830 1.852
H 0.860 -2.760 3.622
C -1.437 2.327 -2.953
O -0.398 0.478 0.471
O 1.306 -3.174 2.884
N -0.620 1.090 -0.798
C -1.850 1.427 -0.841
O 1.448 -0.434 -0.467
H -2.566 1.239 -0.052
H 1.805 -0.259 2.280
O -2.361 2.059 -1.890
H 0.111 -0.663 2.491
B 1.457 -2.354 1.808
H -2.012 2.846 -3.709
O 2.066 -2.870 0.723

Bonds of each atom but hydrogen, with their lengths:
C1: C5 1.498, O8 1.355, O12 1.202
C5: C1 1.498, H14 1.095, H16 1.088, B17 1.599
C7: H2 1.087, H3 1.088, O15 1.434, H18 1.082
O8: C1 1.355, N10 1.426
O9: H6 0.957, B17 1.361
N10: O8 1.426, C11 1.276
C11: N10 1.276, H13 1.082, O15 1.327
O12: C1 1.202
O15: C7 1.434, C11 1.327
B17: C5 1.599, O9 1.361, O19 1.347
O19: H4 0.966, B17 1.347

Double bonds: C1=O12, N10=C11

SMILES: CO/C=N/OC(=O)CB(O)O

Atoms in the order of the SMILES: C7, O15, C11, N10, O8, C1, O12, C5, B17, O9, O19